Calculated bonds broken and formed (isolated molecules, 298.15 K, bond dissociation enthalpies in kJ/mol, machine-learned potential, ±2 kJ/mol)

CC(=O)OCCCC[N+](=O)[O-] + methane (C) -> CCCCC[N+](=O)[O-] + acetic acid (CC(=O)O)
Broken: C-O in CC(=O)OCCCC[N+](=O)[O-] 377, C-H in methane (C) 438
Formed: C-C in CCCCC[N+](=O)[O-] 375, O-H in acetic acid (CC(=O)O) 457
ΔH = 815 - 832 = -17 kJ/mol

CC(C)(C)CCCCC(N)=O + hydrogen ([H][H]) -> CC(C)CCCCC(N)=O + methane (C)
Broken: C-C in CC(C)(C)CCCCC(N)=O 361, H-H in hydrogen ([H][H]) 435
Formed: C-H in CC(C)CCCCC(N)=O 403, C-H in methane (C) 438
ΔH = 796 - 841 = -45 kJ/mol

CC(C)(C)CCCCCl + hydrogen bromide (Br) -> ClCBr + CCCC(C)(C)C
Broken: C-C in CC(C)(C)CCCCCl 372, Br-H in hydrogen bromide (Br) 365
Formed: C-Br in ClCBr 270, C-H in CCCC(C)(C)C 424
ΔH = 737 - 694 = 43 kJ/mol

CC(C)(C)CCCCS + chloromethane (CCl) -> CCCCC(C)(C)C + SCCl
Broken: C-C in CC(C)(C)CCCCS 349, C-Cl in chloromethane (CCl) 350
Formed: C-C in CCCCC(C)(C)C 374, C-Cl in SCCl 318
ΔH = 699 - 692 = 7 kJ/mol

CC(C)(C)CCCCS(C)(=O)=O + hydrogen chloride (Cl) -> CC(C)(C)CCC(Cl)CS(C)(=O)=O + hydrogen ([H][H])
Broken: C-H in CC(C)(C)CCCCS(C)(=O)=O 407, Cl-H in hydrogen chloride (Cl) 431
Formed: C-Cl in CC(C)(C)CCC(Cl)CS(C)(=O)=O 344, H-H in hydrogen ([H][H]) 435
ΔH = 838 - 779 = 59 kJ/mol

CC(C)CCCCC#N + chlorine (ClCl) -> CC(C)CCCl + N#CCCCl
Broken: C-C in CC(C)CCCCC#N 379, Cl-Cl in chlorine (ClCl) 242
Formed: C-Cl in CC(C)CCCl 356, C-Cl in N#CCCCl 352
ΔH = 621 - 708 = -87 kJ/mol

CC(C)CCCCC(C)(C)C + water (O) -> 2-propanol (CC(C)O) + CCCCC(C)(C)C
Broken: C-C in CC(C)CCCCC(C)(C)C 365, O-H in water (O) 496
Formed: C-O in 2-propanol (CC(C)O) 399, C-H in CCCCC(C)(C)C 424
ΔH = 861 - 823 = 38 kJ/mol